**Computed tautomers (gas phase, 298.15 K, ±0.4 kcal/mol)**

{"tautomer_a": "C=Cc1cc(N)[nH]n1", "tautomer_b": "C=Cc1cc(N)n[nH]1", "delta_h_a_to_b_kcal_per_mol": -1.7, "delta_g_a_to_b_kcal_per_mol": -1.7}
{"tautomer_a": "C=Cc1cc(N)[nH]n1", "tautomer_b": "CC=C1CC(=N)N=N1", "delta_h_a_to_b_kcal_per_mol": 18.3, "delta_g_a_to_b_kcal_per_mol": 18.3}
{"tautomer_a": "C=Cc1cc(N)[nH]n1", "tautomer_b": "C=CC1=NN=C(N)C1", "delta_h_a_to_b_kcal_per_mol": 10.6, "delta_g_a_to_b_kcal_per_mol": 11.0}
{"tautomer_a": "C=Cc1cc(N)[nH]n1", "tautomer_b": "CC=C1C=C(N)N=N1", "delta_h_a_to_b_kcal_per_mol": 14.4, "delta_g_a_to_b_kcal_per_mol": 14.4}
{"tautomer_a": "CC(=O)OCSCCN", "tautomer_b": "C=C(O)OCSCCN", "delta_h_a_to_b_kcal_per_mol": 27.7, "delta_g_a_to_b_kcal_per_mol": 27.4}
{"tautomer_a": "ONc1cnc(O)cn1", "tautomer_b": "O=c1cnc(NO)c[nH]1", "delta_h_a_to_b_kcal_per_mol": 3.5, "delta_g_a_to_b_kcal_per_mol": 3.5}
{"tautomer_a": "ONc1cnc(O)cn1", "tautomer_b": "O=NC1=CNC(=O)CN1", "delta_h_a_to_b_kcal_per_mol": 11.3, "delta_g_a_to_b_kcal_per_mol": 11.3}
{"tautomer_a": "ONc1cnc(O)cn1", "tautomer_b": "O=NC1C=NC(=O)CN1", "delta_h_a_to_b_kcal_per_mol": 36.0, "delta_g_a_to_b_kcal_per_mol": 35.7}
{"tautomer_a": "ONc1cnc(O)cn1", "tautomer_b": "O=NC1=CNC(O)=CN1", "delta_h_a_to_b_kcal_per_mol": 35.6, "delta_g_a_to_b_kcal_per_mol": 35.3}
{"tautomer_a": "CN(CO)C(=O)CCO", "tautomer_b": "CN(CO)C(O)=CCO", "delta_h_a_to_b_kcal_per_mol": 22.4, "delta_g_a_to_b_kcal_per_mol": 22.6}